# Reaction enthalpies from bond strengths (computed, gas phase, 298.15 K, bond dissociation enthalpies in kcal/mol, machine-learned potential, ±0.5 kcal/mol)

CC=CC(=O)CCC#N + hydrogen chloride, Cl → N#CCCl + CC=CC(C)=O: ΔH 13.6 kcal/mol
  broken: C-C in CC=CC(=O)CCC#N 77.9, Cl-H in hydrogen chloride, Cl 103.0
  formed: C-Cl in N#CCCl 71.1, C-H in CC=CC(C)=O 96.2

CC=CC(=O)CO + water, O → methanol, CO + C=CC(=O)CO: ΔH 18.8 kcal/mol
  broken: C-C in CC=CC(=O)CO 102.8, O-H in water, O 118.6
  formed: C-O in methanol, CO 91.8, C-H in C=CC(=O)CO 110.8

COC(=O)C=CC(C)=O + ammonia, N → CC(=O)C=CN + methyl formate, COC=O: ΔH 0.4 kcal/mol
  broken: C-C in COC(=O)C=CC(C)=O 103.7, N-H in ammonia, N 107.2
  formed: C-N in CC(=O)C=CN 111.1, C-H in methyl formate, COC=O 99.4

COCCC(=O)C=CO + chlorine, ClCl → OC=CCl + COCCC(=O)Cl: ΔH -16.7 kcal/mol
  broken: C-C in COCCC(=O)C=CO 107.8, Cl-Cl in chlorine, ClCl 57.8
  formed: C-Cl in OC=CCl 97.8, C-Cl in COCCC(=O)Cl 84.5

N#CCC(=O)C=CO + hydrogen, [H][H] → water, O + C=CC(=O)CC#N: ΔH -5.1 kcal/mol
  broken: O-C in N#CCC(=O)C=CO 120.2, H-H in hydrogen, [H][H] 104.1
  formed: O-H in water, O 118.6, C-H in C=CC(=O)CC#N 110.8